Enthalpies of homolysis, calculated (isolated molecules, 298.15 K, some bonds left out, ±2 kJ/mol)

C=C(C)BCS(C)(=O)=O

bond: radicals formed, enthalpy of homolysis (kJ/mol)
C-C: C=[C]BCS(C)(=O)=O + methyl radical ([CH3]), 365.1
C-B: C=[C]C + [BH]CS(C)(=O)=O, 477.1
C-B: [BH]C(=C)C + [CH2]S(C)(=O)=O, 450.8
C-S: [CH2]BC(=C)C + C[S](=O)=O, 273.4
C-S: C=C(C)BC[S](=O)=O + methyl radical ([CH3]), 299.4
C-H: [CH]=C(C)BCS(C)(=O)=O + hydrogen atom ([H]), 457.5
C-H: [CH2]C(=C)BCS(C)(=O)=O + hydrogen atom ([H]), 374.0
B-H: C=C(C)[B]CS(C)(=O)=O + hydrogen atom ([H]), 440.7
C-H: C=C(C)B[CH]S(C)(=O)=O + hydrogen atom ([H]), 395.4
C-H: [CH2]S(=O)(=O)CBC(=C)C + hydrogen atom ([H]), 437.3

NCc1ccc([N+](=O)[O-])o1

C-N: amino radical ([NH2]) + [CH2]c1ccc([N+](=O)[O-])o1, 291.7
C-C: [CH2]N + O=[N+]([O-])c1cc[c]o1, 445.1
N-H: [NH]Cc1ccc([N+](=O)[O-])o1 + hydrogen atom ([H]), 421.8
C-H: N[CH]c1ccc([N+](=O)[O-])o1 + hydrogen atom ([H]), 327.9
C-H: NCc1[c]cc([N+](=O)[O-])o1 + hydrogen atom ([H]), 503.9
C-H: NCc1c[c]c([N+](=O)[O-])o1 + hydrogen atom ([H]), 509.6
C-N: NCc1cc[c]o1 + O=[N+][O-], 318.2

C#Cc1cc(C(=NO)N(CN)C(C#C)CCc2ccn[nH]2)cnn1

C-C: [C]#C + C#CC(CCc1ccn[nH]1)N(CN)C(=NO)c1c[c]nnc1, 559.8
C-C: C#Cc1c[c]cnn1 + C#CC(CCc1ccn[nH]1)N([C]=NO)CN, 446.4
N-O: C#Cc1cc(C(=[N])N(CN)C(C#C)CCc2ccn[nH]2)cnn1 + hydroxyl radical ([OH]), 261.6
C-N: C#Cc1cc(C([N]C(C#C)CCc2ccn[nH]2)=NO)cnn1 + [CH2]N, 285.0
C-N: C#Cc1cc(C(=NO)N([CH2])C(C#C)CCc2ccn[nH]2)cnn1 + amino radical ([NH2]), 336.6
C-N: C#Cc1cc(C([N]CN)=NO)cnn1 + C#C[CH]CCc1ccn[nH]1, 249.8
C-C: C#Cc1cc(C(=NO)N([CH]CCc2ccn[nH]2)CN)cnn1 + [C]#C, 473.1
C-C: C#C[CH]N(CN)C(=NO)c1cnnc(C#C)c1 + [CH2]Cc1ccn[nH]1, 297.8
C-C: C#Cc1cc(C(=NO)N(CN)C([CH2])C#C)cnn1 + [CH2]c1ccn[nH]1, 337.0
C-C: C#Cc1cc(C(=NO)N(CN)C(C#C)C[CH2])cnn1 + [c]1ccn[nH]1, 475.3
C-H: [C]#Cc1cc(C(=NO)N(CN)C(C#C)CCc2ccn[nH]2)cnn1 + hydrogen atom ([H]), 563.7
C-H: C#Cc1[c]c(C(=NO)N(CN)C(C#C)CCc2ccn[nH]2)cnn1 + hydrogen atom ([H]), 475.0
O-H: C#Cc1cc(C(=N[O])N(CN)C(C#C)CCc2ccn[nH]2)cnn1 + hydrogen atom ([H]), 362.4
C-H: C#Cc1cc(C(=NO)N([CH]N)C(C#C)CCc2ccn[nH]2)cnn1 + hydrogen atom ([H]), 380.7
N-H: C#Cc1cc(C(=NO)N(C[NH])C(C#C)CCc2ccn[nH]2)cnn1 + hydrogen atom ([H]), 418.4
C-H: C#C[C](CCc1ccn[nH]1)N(CN)C(=NO)c1cnnc(C#C)c1 + hydrogen atom ([H]), 325.9
C-H: [C]#CC(CCc1ccn[nH]1)N(CN)C(=NO)c1cnnc(C#C)c1 + hydrogen atom ([H]), 558.8
C-H: C#Cc1cc(C(=NO)N(CN)C(C#C)[CH]Cc2ccn[nH]2)cnn1 + hydrogen atom ([H]), 410.1
C-H: C#Cc1cc(C(=NO)N(CN)C(C#C)C[CH]c2ccn[nH]2)cnn1 + hydrogen atom ([H]), 374.1
C-H: C#Cc1cc(C(=NO)N(CN)C(C#C)CCc2[c]cn[nH]2)cnn1 + hydrogen atom ([H]), 502.1
C-H: C#Cc1cc(C(=NO)N(CN)C(C#C)CCc2c[c]n[nH]2)cnn1 + hydrogen atom ([H]), 489.1
N-H: C#Cc1cc(C(=NO)N(CN)C(C#C)CCC2=CC=N[N]2)cnn1 + hydrogen atom ([H]), 445.2
C-H: C#Cc1cc(C(=NO)N(CN)C(C#C)CCc2ccn[nH]2)[c]nn1 + hydrogen atom ([H]), 456.5

CC(C)(C)N1CCN(N)CC1

C-C: methyl radical ([CH3]) + C[C](C)N1CCN(N)CC1, 338.9
C-N: tert-butyl radical (C[C](C)C) + NN1CC[N]CC1, 320.0
N-N: CC(C)(C)N1CC[N]CC1 + amino radical ([NH2]), 269.2
C-H: [CH2]C(C)(C)N1CCN(N)CC1 + hydrogen atom ([H]), 423.8
C-H: CC(C)(C)N1[CH]CN(N)CC1 + hydrogen atom ([H]), 386.4
C-H: CC(C)(C)N1C[CH]N(N)CC1 + hydrogen atom ([H]), 393.3
N-H: CC(C)(C)N1CCN([NH])CC1 + hydrogen atom ([H]), 341.3

C=C(COC=CC(C)=O)P(C)C

C-C: C=[C]P(C)C + [CH2]OC=CC(C)=O, 377.7
C-O: [CH2]C(=C)P(C)C + CC(=O)C=C[O], 221.7
C-O: C=C(C[O])P(C)C + [CH]=CC(C)=O, 427.5
C-C: [CH]=COCC(=C)P(C)C + acetyl radical (C[C]=O), 413.5
C-C: C=C(COC=C[C]=O)P(C)C + methyl radical ([CH3]), 347.4
C-P: C=[C]COC=CC(C)=O + C[P]C, 346.3
C-P: C=C(COC=CC(C)=O)[P]C + methyl radical ([CH3]), 294.8
C-H: [CH]=C(COC=CC(C)=O)P(C)C + hydrogen atom ([H]), 460.4
C-H: C=C([CH]OC=CC(C)=O)P(C)C + hydrogen atom ([H]), 347.5
C-H: C=C(CO[C]=CC(C)=O)P(C)C + hydrogen atom ([H]), 460.9
C-H: C=C(COC=[C]C(C)=O)P(C)C + hydrogen atom ([H]), 472.7
C-H: [CH2]C(=O)C=COCC(=C)P(C)C + hydrogen atom ([H]), 407.3
C-H: [CH2]P(C)C(=C)COC=CC(C)=O + hydrogen atom ([H]), 407.6

COC(=O)c1cscc1CO

C-O: methyl radical ([CH3]) + [O]C(=O)c1cscc1CO, 375.9
C-O: methoxy radical (C[O]) + O=[C]c1cscc1CO, 424.8
C-C: CO[C]=O + OCc1[c]csc1, 475.6
C-C: COC(=O)c1[c]csc1 + [CH2]O, 442.3
C-O: [CH2]c1cscc1C(=O)OC + hydroxyl radical ([OH]), 355.6
C-H: [CH2]OC(=O)c1cscc1CO + hydrogen atom ([H]), 416.3
C-H: COC(=O)c1[c]scc1CO + hydrogen atom ([H]), 496.2
C-H: COC(=O)c1cs[c]c1CO + hydrogen atom ([H]), 495.4
C-H: COC(=O)c1cscc1[CH]O + hydrogen atom ([H]), 347.0
O-H: COC(=O)c1cscc1C[O] + hydrogen atom ([H]), 446.5

N#CBCCl

C-B: [C]#N + [BH]CCl, 578.3
C-B: [BH]C#N + [CH2]Cl, 420.5
C-Cl: [CH2]BC#N + chlorine atom ([Cl]), 310.4
B-H: N#C[B]CCl + hydrogen atom ([H]), 440.4
C-H: N#CB[CH]Cl + hydrogen atom ([H]), 359.8

COC(=O)C(CCN)C(=O)NCC1CC1

C-O: methyl radical ([CH3]) + NCCC(C([O])=O)C(=O)NCC1CC1, 366.5
C-O: methoxy radical (C[O]) + NCCC([C]=O)C(=O)NCC1CC1, 418.8
C-C: CO[C]=O + NCC[CH]C(=O)NCC1CC1, 367.2
C-C: COC(=O)[CH]C(=O)NCC1CC1 + [CH2]CN, 343.0
C-C: [CH2]C(C(=O)NCC1CC1)C(=O)OC + [CH2]N, 350.5
C-N: [CH2]CC(C(=O)NCC1CC1)C(=O)OC + amino radical ([NH2]), 360.1
C-C: COC(=O)[CH]CCN + O=[C]NCC1CC1, 340.4
C-N: COC(=O)C([C]=O)CCN + [NH]CC1CC1, 417.3
C-N: COC(=O)C(CCN)C([NH])=O + [CH2]C1CC1, 400.7
C-C: [CH2]NC(=O)C(CCN)C(=O)OC + [CH]1CC1, 383.5
C-H: [CH2]OC(=O)C(CCN)C(=O)NCC1CC1 + hydrogen atom ([H]), 418.0
C-H: COC(=O)[C](CCN)C(=O)NCC1CC1 + hydrogen atom ([H]), 380.2
C-H: COC(=O)C([CH]CN)C(=O)NCC1CC1 + hydrogen atom ([H]), 414.7
C-H: COC(=O)C(C[CH]N)C(=O)NCC1CC1 + hydrogen atom ([H]), 378.3
N-H: COC(=O)C(CC[NH])C(=O)NCC1CC1 + hydrogen atom ([H]), 421.7
N-H: COC(=O)C(CCN)C(=O)[N]CC1CC1 + hydrogen atom ([H]), 462.3
C-H: COC(=O)C(CCN)C(=O)N[CH]C1CC1 + hydrogen atom ([H]), 385.9
C-H: COC(=O)C(CCN)C(=O)NC[C]1CC1 + hydrogen atom ([H]), 448.2
C-H: COC(=O)C(CCN)C(=O)NCC1[CH]C1 + hydrogen atom ([H]), 455.1